# Heats of reaction (computed, isolated molecules, 298.15 K, ±0.5 to 1.2 kcal/mol)

reaction: type, ΔH (kcal/mol)
- CC(C)CC(=O)OCOc1ccccc1 + chlorine (ClCl) = CC(CCl)CC(=O)OCOc1ccccc1 + hydrogen chloride (Cl): chlorination of a saturated carbon, -27.1
- O=CCNC(=O)OC[N+](=O)[O-] + 3 hydrogen ([H][H]) = NCOC(=O)NCC=O + 2 water (O): reduction of the nitro group with hydrogen, -110.1
- O=C(CC(=O)C1Cc2ccccc2CN1)NC(F)F + hydroxylamine (NO) = O=C(CC(=NO)C1Cc2ccccc2CN1)NC(F)F + water (O): oxime formation, -11.8
- CCOC(=O)CCl + methane (C) = chloroethane (CCCl) + CCOC=O: exchange of groups with methane, 4.0
- CC(=O)C1C(F)CCN1CC(=O)c1ccc2cccnc2n1 + hydroxylamine (NO) = CC(=NO)C1C(F)CCN1CC(=O)c1ccc2cccnc2n1 + water (O): oxime formation, -11.5
- NCCOC(=O)C(O)C(N)=O + chlorine (ClCl) = NC(=O)C(O)C(=O)OCC(N)Cl + hydrogen chloride (Cl): chlorination of a saturated carbon, -32.5
- CC(C=O)CCS(C)(=O)=O + chlorine (ClCl) = CC(C=O)CCS(=O)(=O)CCl + hydrogen chloride (Cl): chlorination of a saturated carbon, -21.8
- CC(CN)CCCl + water (O) = CC(CN)CCO + hydrogen chloride (Cl): exchange of chlorine for hydroxyl, 4.0